Enthalpies of homolysis (computed, isolated molecules, 298.15 K, ±0.5 kcal/mol)

C1CNC2SCNCC2C1:

{"bond": "C-H", "radicals_formed": "C1CN[C]2SCNCC2C1 + hydrogen atom ([H])", "enthalpy_of_homolysis_kcal_per_mol": 87.7}
{"bond": "C-H", "radicals_formed": "[CH]1NCC2CCCNC2S1 + hydrogen atom ([H])", "enthalpy_of_homolysis_kcal_per_mol": 90.5}
{"bond": "C-H", "radicals_formed": "[CH]1CCC2CNCSC2N1 + hydrogen atom ([H])", "enthalpy_of_homolysis_kcal_per_mol": 92.3}
{"bond": "C-H", "radicals_formed": "[CH]1NCSC2NCCCC12 + hydrogen atom ([H])", "enthalpy_of_homolysis_kcal_per_mol": 94.7}
{"bond": "N-H", "radicals_formed": "C1CNC2SC[N]CC2C1 + hydrogen atom ([H])", "enthalpy_of_homolysis_kcal_per_mol": 95.3}
{"bond": "N-H", "radicals_formed": "C1C[N]C2SCNCC2C1 + hydrogen atom ([H])", "enthalpy_of_homolysis_kcal_per_mol": 96.1}
{"bond": "C-H", "radicals_formed": "[CH]1CCNC2SCNCC12 + hydrogen atom ([H])", "enthalpy_of_homolysis_kcal_per_mol": 98.6}
{"bond": "C-H", "radicals_formed": "C1CNC2SCNC[C]2C1 + hydrogen atom ([H])", "enthalpy_of_homolysis_kcal_per_mol": 99.7}
{"bond": "C-H", "radicals_formed": "[CH]1CNC2SCNCC2C1 + hydrogen atom ([H])", "enthalpy_of_homolysis_kcal_per_mol": 99.8}

C1CNC2SCSC2C1:

{"bond": "C-H", "radicals_formed": "[CH]1SC2CCCNC2S1 + hydrogen atom ([H])", "enthalpy_of_homolysis_kcal_per_mol": 88.1}
{"bond": "C-H", "radicals_formed": "C1CN[C]2SCSC2C1 + hydrogen atom ([H])", "enthalpy_of_homolysis_kcal_per_mol": 88.3}
{"bond": "C-H", "radicals_formed": "C1CNC2SCS[C]2C1 + hydrogen atom ([H])", "enthalpy_of_homolysis_kcal_per_mol": 91.8}
{"bond": "C-H", "radicals_formed": "[CH]1CCC2SCSC2N1 + hydrogen atom ([H])", "enthalpy_of_homolysis_kcal_per_mol": 92.3}
{"bond": "N-H", "radicals_formed": "C1C[N]C2SCSC2C1 + hydrogen atom ([H])", "enthalpy_of_homolysis_kcal_per_mol": 96.9}
{"bond": "C-H", "radicals_formed": "[CH]1CCNC2SCSC12 + hydrogen atom ([H])", "enthalpy_of_homolysis_kcal_per_mol": 97.4}
{"bond": "C-H", "radicals_formed": "[CH]1CNC2SCSC2C1 + hydrogen atom ([H])", "enthalpy_of_homolysis_kcal_per_mol": 100.0}

C1CNCC(SCC2CCOC2)C1:

{"bond": "C-S", "radicals_formed": "[S]C1CCCNC1 + [CH2]C1CCOC1", "enthalpy_of_homolysis_kcal_per_mol": 73.3}
{"bond": "C-S", "radicals_formed": "[CH]1CCCNC1 + [S]CC1CCOC1", "enthalpy_of_homolysis_kcal_per_mol": 74.2}
{"bond": "C-C", "radicals_formed": "[CH2]SC1CCCNC1 + [CH]1CCOC1", "enthalpy_of_homolysis_kcal_per_mol": 79.5}
{"bond": "C-H", "radicals_formed": "[CH](SC1CCCNC1)C1CCOC1 + hydrogen atom ([H])", "enthalpy_of_homolysis_kcal_per_mol": 91.9}
{"bond": "C-H", "radicals_formed": "[CH]1CCC(SCC2CCOC2)CN1 + hydrogen atom ([H])", "enthalpy_of_homolysis_kcal_per_mol": 92.3}
{"bond": "C-H", "radicals_formed": "[CH]1NCCCC1SCC1CCOC1 + hydrogen atom ([H])", "enthalpy_of_homolysis_kcal_per_mol": 92.9}
{"bond": "C-H", "radicals_formed": "C1CNC[C](SCC2CCOC2)C1 + hydrogen atom ([H])", "enthalpy_of_homolysis_kcal_per_mol": 93.2}
{"bond": "C-H", "radicals_formed": "[CH]1OCCC1CSC1CCCNC1 + hydrogen atom ([H])", "enthalpy_of_homolysis_kcal_per_mol": 93.3}
{"bond": "C-H", "radicals_formed": "[CH]1CC(CSC2CCCNC2)CO1 + hydrogen atom ([H])", "enthalpy_of_homolysis_kcal_per_mol": 93.4}
{"bond": "C-H", "radicals_formed": "C1CNCC(SC[C]2CCOC2)C1 + hydrogen atom ([H])", "enthalpy_of_homolysis_kcal_per_mol": 94.3}
{"bond": "N-H", "radicals_formed": "C1C[N]CC(SCC2CCOC2)C1 + hydrogen atom ([H])", "enthalpy_of_homolysis_kcal_per_mol": 95.7}
{"bond": "C-H", "radicals_formed": "[CH]1COCC1CSC1CCCNC1 + hydrogen atom ([H])", "enthalpy_of_homolysis_kcal_per_mol": 98.2}
{"bond": "C-H", "radicals_formed": "[CH]1CCNCC1SCC1CCOC1 + hydrogen atom ([H])", "enthalpy_of_homolysis_kcal_per_mol": 98.5}
{"bond": "C-H", "radicals_formed": "[CH]1CNCC(SCC2CCOC2)C1 + hydrogen atom ([H])", "enthalpy_of_homolysis_kcal_per_mol": 100.1}